Calculated bond strengths of COCn1ccnc1 (isolated molecules, 298.15 K, from a machine-learned potential, ±1.9 kJ/mol)

| bond | radicals formed | bond dissociation enthalpy (kJ/mol) |
| --- | --- | --- |
| C-O | [CH3] (methyl radical) + [O]Cn1ccnc1 | 359 |
| C-O | C[O] (methoxy radical) + [CH2]n1ccnc1 | 346 |
| C-N | [CH2]OC + C1=CN=C[N]1 | 339 |
| C-H | [CH2]OCn1ccnc1 + [H] (hydrogen atom) | 410 |
| C-H | CO[CH]n1ccnc1 + [H] (hydrogen atom) | 398 |
| C-H | COCn1[c]cnc1 + [H] (hydrogen atom) | 505 |
| C-H | COCn1c[c]nc1 + [H] (hydrogen atom) | 491 |
| C-H | COCn1[c]ncc1 + [H] (hydrogen atom) | 489 |